**Computed enthalpies of homolysis (isolated molecules, 298.15 K, ±2 kJ/mol)**

**Cc1nc(C(=O)O)co1**

bond	radicals formed	enthalpy of homolysis (kJ/mol)
C-C	[CH3] + O=C(O)c1co[c]n1	483
C-C	Cc1n[c]co1 + O=[C]O	469
C-O	Cc1nc([C]=O)co1 + [OH]	461
C-H	[CH2]c1nc(C(=O)O)co1 + [H]	382
O-H	Cc1nc(C([O])=O)co1 + [H]	465
C-H	Cc1nc(C(=O)O)[c]o1 + [H]	515

**N#CN1CCOC(S)C1**

bond	radicals formed	enthalpy of homolysis (kJ/mol)
C-N	[C]#N + SC1C[N]CCO1	457
C-S	N#CN1C[CH]OCC1 + [SH]	306
C-H	N#CN1[CH]COC(S)C1 + [H]	406
C-H	N#CN1C[CH]OC(S)C1 + [H]	410
C-H	N#CN1CCO[C](S)C1 + [H]	395
S-H	N#CN1CCOC([S])C1 + [H]	369
C-H	N#CN1[CH]C(S)OCC1 + [H]	395

**N#CCC(O)C[N+](=O)[O-]**

bond	radicals formed	enthalpy of homolysis (kJ/mol)
C-C	[C]#N + [CH2]C(O)C[N+](=O)[O-]	504
C-C	[CH2]C#N + O=[N+]([O-])C[CH]O	327
C-O	N#CC[CH]C[N+](=O)[O-] + [OH]	405
C-C	N#CC[CH]O + [CH2][N+](=O)[O-]	369
C-H	N#C[CH]C(O)C[N+](=O)[O-] + [H]	396
C-H	N#CC[C](O)C[N+](=O)[O-] + [H]	397
O-H	N#CCC([O])C[N+](=O)[O-] + [H]	463
C-H	N#CCC(O)[CH][N+](=O)[O-] + [H]	416
C-N	[CH2]C(O)CC#N + O=[N+][O-]	259

**O=COC(=O)C1CCS1**

bond	radicals formed	enthalpy of homolysis (kJ/mol)
C-O	[CH]=O + [O]C(=O)C1CCS1	375
C-O	[O]C=O + O=[C]C1CCS1	396
C-C	O=[C]OC=O + [CH]1CCS1	363
C-H	O=[C]OC(=O)C1CCS1 + [H]	410
C-H	O=COC(=O)[C]1CCS1 + [H]	346
C-H	O=COC(=O)C1[CH]CS1 + [H]	423
C-H	O=COC(=O)C1C[CH]S1 + [H]	397

**CC1CCCC1NO**

bond	radicals formed	enthalpy of homolysis (kJ/mol)
C-C	[CH3] + ONC1[CH]CCC1	365
C-N	CC1[CH]CCC1 + [NH]O	286
N-O	CC1CCCC1[NH] + [OH]	264
C-H	[CH2]C1CCCC1NO + [H]	423
C-H	C[C]1CCCC1NO + [H]	397
C-H	CC1[CH]CCC1NO + [H]	406
C-H	CC1C[CH]CC1NO + [H]	404
C-H	CC1CC[CH]C1NO + [H]	406
C-H	CC1CCC[C]1NO + [H]	388
N-H	CC1CCCC1[N]O + [H]	340
O-H	CC1CCCC1N[O] + [H]	312

**C#Cc1ncn[nH]1**

bond	radicals formed	enthalpy of homolysis (kJ/mol)
C-C	[C]#C + [c]1ncn[nH]1	600
C-H	[C]#Cc1ncn[nH]1 + [H]	554
C-H	C#Cc1n[c]n[nH]1 + [H]	498
N-H	C#CC1=NC=N[N]1 + [H]	440

**NC(=O)CC=C=CC=O**

bond	radicals formed	enthalpy of homolysis (kJ/mol)
C-N	[NH2] + O=[C]CC=C=CC=O	414
C-C	N[C]=O + [CH2]C=C=CC=O	311
C-C	[CH2]C(N)=O + [CH]=C=CC=O	310
C-C	[CH]=C=CCC(N)=O + [CH]=O	315
N-H	[NH]C(=O)CC=C=CC=O + [H]	470
C-H	NC(=O)[CH]C=C=CC=O + [H]	349
C-H	NC(=O)C[C]=C=CC=O + [H]	347
C-H	NC(=O)CC=C=[C]C=O + [H]	385
C-H	NC(=O)CC=C=C[C]=O + [H]	382

**OCC1CCN(S)CC1**

bond	radicals formed	enthalpy of homolysis (kJ/mol)
C-O	[OH] + [CH2]C1CCN(S)CC1	395
C-C	[CH2]O + SN1CC[CH]CC1	361
N-S	OCC1CC[N]CC1 + [SH]	265
O-H	[O]CC1CCN(S)CC1 + [H]	439
C-H	O[CH]C1CCN(S)CC1 + [H]	399
C-H	OC[C]1CCN(S)CC1 + [H]	410
C-H	OCC1[CH]CN(S)CC1 + [H]	421
C-H	OCC1C[CH]N(S)CC1 + [H]	393
S-H	OCC1CCN([S])CC1 + [H]	295